**Calculated geometry and vibrations of C=C/N=C\C=C/O, C5H7NO (gas phase, Å, at the energy minimum)**

14
C=C/N=C\C=C/O
C 0.2290 1.7913 0.4758
C 1.4130 -0.1013 -0.6924
O -0.4287 1.1397 1.4468
H -0.4167 0.1852 1.2946
H -1.1626 -0.1837 -0.8944
N 0.7023 -1.1670 -0.5902
H 2.4573 -0.2576 -0.9511
C 1.0229 1.2924 -0.4907
H 0.0945 2.8597 0.5665
C -1.3941 -1.9369 0.2635
C -0.6806 -1.0391 -0.4252
H -0.9113 -2.7900 0.7175
H -2.4611 -1.8209 0.3735
H 1.5361 2.0282 -1.0941

Frequencies (harmonic, cm-1): 78, 131, 233, 244, 305, 428, 464, 539, 649, 723, 764, 863, 895, 920, 946, 980, 990, 1016, 1111, 1156, 1262, 1320, 1386, 1411, 1445, 1458, 1634, 1658, 1684, 3111, 3120, 3164, 3186, 3210, 3264, 3704
Zero-point energy: 296 kJ/mol
Entropy at 298.15 K (vibrations below 60 cm^-1 counted as 60): 348.0 J/(mol K)
Rotational constants (GHz): 4.044, 2.321, 1.590